## Bond dissociation enthalpies, calculated (isolated molecules, 298.15 K, some bonds left out, from a machine-learned potential, ±0.6 kcal/mol)

### C#Cc1cnc(C(=O)OC)cn1

bond: radicals formed | bond dissociation enthalpy (kcal/mol)
- C-O: C#Cc1cnc(C([O])=O)cn1 + [CH3] (methyl radical) | 88.8
- C-H: C#Cc1cnc(C(=O)O[CH2])cn1 + [H] (hydrogen atom) | 99.3
- C-C: C#Cc1cn[c]cn1 + CO[C]=O | 100.1
- C-O: C#Cc1cnc([C]=O)cn1 + C[O] (methoxy radical) | 101.0
- C-H: C#Cc1[c]nc(C(=O)OC)cn1 + [H] (hydrogen atom) | 108.2
- C-H: C#Cc1cnc(C(=O)OC)[c]n1 + [H] (hydrogen atom) | 109.1
- C-C: [C]#C + COC(=O)c1cn[c]cn1 | 133.3
- C-H: [C]#Cc1cnc(C(=O)OC)cn1 + [H] (hydrogen atom) | 133.9

### O=C1C=CCC(c2ccc([N+](=O)[O-])cc2)C1

- C-N: O=C1C=CCC(c2cc[c]cc2)C1 + O=[N+][O-] | 73.7
- C-H: O=C1C=C[CH]C(c2ccc([N+](=O)[O-])cc2)C1 + [H] (hydrogen atom) | 83.1
- C-H: O=C1C=CC[C](c2ccc([N+](=O)[O-])cc2)C1 + [H] (hydrogen atom) | 86.8
- C-H: O=C1[CH]C(c2ccc([N+](=O)[O-])cc2)CC=C1 + [H] (hydrogen atom) | 93.1
- C-C: O=C1C=CC[CH]C1 + O=[N+]([O-])c1cc[c]cc1 | 101.6
- C-H: O=C1C=[C]CC(c2ccc([N+](=O)[O-])cc2)C1 + [H] (hydrogen atom) | 108.6
- C-H: O=C1C=CCC(c2[c]cc([N+](=O)[O-])cc2)C1 + [H] (hydrogen atom) | 112.6
- C-H: O=C1[C]=CCC(c2ccc([N+](=O)[O-])cc2)C1 + [H] (hydrogen atom) | 113.2
- C-H: O=C1C=CCC(c2c[c]c([N+](=O)[O-])cc2)C1 + [H] (hydrogen atom) | 115.5

### c1ncc2c(n1)C1CCCCC1CCCN2

- C-H: c1ncc2c(n1)[C]1CCCCC1CCCN2 + [H] (hydrogen atom) | 88.3
- C-H: [CH]1CCC2CCCCC2c2ncncc2N1 + [H] (hydrogen atom) | 93.4
- N-H: c1ncc2c(n1)C1CCCCC1CCC[N]2 + [H] (hydrogen atom) | 94.9
- C-H: [CH]1CCNc2cncnc2C2CCCCC12 + [H] (hydrogen atom) | 96.5
- C-H: [CH]1CNc2cncnc2C2CCCCC2C1 + [H] (hydrogen atom) | 97.1
- C-H: c1ncc2c(n1)C1CCCC[C]1CCCN2 + [H] (hydrogen atom) | 97.4
- C-H: [CH]1CCCC2c3ncncc3NCCCC12 + [H] (hydrogen atom) | 98.8
- C-H: [CH]1CCC2CCCNc3cncnc3C2C1 + [H] (hydrogen atom) | 99.0
- C-H: [CH]1CCC2c3ncncc3NCCCC2C1 + [H] (hydrogen atom) | 99.1
- C-H: [CH]1CCCC2CCCNc3cncnc3C12 + [H] (hydrogen atom) | 99.7
- C-H: [c]1ncnc2c1NCCCC1CCCCC21 + [H] (hydrogen atom) | 105.9
- C-H: [c]1ncc2c(n1)C1CCCCC1CCCN2 + [H] (hydrogen atom) | 108.9

### NC(=O)c1cc(N)nc(F)n1

- C-C: N[C]=O + Nc1c[c]nc(F)n1 | 100.9
- N-H: [NH]c1cc(C(N)=O)nc(F)n1 + [H] (hydrogen atom) | 103.6
- C-N: [NH2] (amino radical) + Nc1cc([C]=O)nc(F)n1 | 106.8
- C-N: NC(=O)c1c[c]nc(F)n1 + [NH2] (amino radical) | 111.4
- N-H: [NH]C(=O)c1cc(N)nc(F)n1 + [H] (hydrogen atom) | 117.2
- C-H: NC(=O)c1[c]c(N)nc(F)n1 + [H] (hydrogen atom) | 118.2
- C-F: NC(=O)c1cc(N)n[c]n1 + [F] (fluorine atom) | 129.7

### C=CC=C(C(=O)Oc1ccccc1)S(C)=O

- C-S: C=CC=C([S]=O)C(=O)Oc1ccccc1 + [CH3] (methyl radical) | 51.2
- C-S: C=CC=[C]C(=O)Oc1ccccc1 + C[S]=O | 65.2
- C-O: C=CC=C([C]=O)S(C)=O + [O]c1ccccc1 (phenoxy radical) | 73.8
- C-O: C=CC=C(C([O])=O)S(C)=O + [c]1ccccc1 (phenyl radical) | 101.1
- C-H: C=[C]C=C(C(=O)Oc1ccccc1)S(C)=O + [H] (hydrogen atom) | 101.8
- C-H: [CH2]S(=O)C(=CC=C)C(=O)Oc1ccccc1 + [H] (hydrogen atom) | 101.9
- C-H: C=C[C]=C(C(=O)Oc1ccccc1)S(C)=O + [H] (hydrogen atom) | 102.1
- C-H: [CH]=CC=C(C(=O)Oc1ccccc1)S(C)=O + [H] (hydrogen atom) | 112.1
- C-H: C=CC=C(C(=O)Oc1c[c]ccc1)S(C)=O + [H] (hydrogen atom) | 113.1
- C-H: C=CC=C(C(=O)Oc1cc[c]cc1)S(C)=O + [H] (hydrogen atom) | 113.5
- C-H: C=CC=C(C(=O)Oc1[c]cccc1)S(C)=O + [H] (hydrogen atom) | 113.7
- C-C: [CH]=C (vinyl radical) + [CH]=C(C(=O)Oc1ccccc1)S(C)=O | 116.5

### CCCOC(=O)c1cccc(Cl)c1

- C-C: [CH2]C (ethyl radical) + [CH2]OC(=O)c1cccc(Cl)c1 | 89.4
- C-O: [CH2]CC + [O]C(=O)c1cccc(Cl)c1 | 90.7
- C-C: [CH3] (methyl radical) + [CH2]COC(=O)c1cccc(Cl)c1 | 90.9
- C-Cl: CCCOC(=O)c1c[c]ccc1 + [Cl] (chlorine atom) | 96.7
- C-H: CC[CH]OC(=O)c1cccc(Cl)c1 + [H] (hydrogen atom) | 98.1
- C-H: C[CH]COC(=O)c1cccc(Cl)c1 + [H] (hydrogen atom) | 99.5
- C-O: CCC[O] + O=[C]c1cccc(Cl)c1 | 101.1
- C-H: [CH2]CCOC(=O)c1cccc(Cl)c1 + [H] (hydrogen atom) | 101.9
- C-C: CCCO[C]=O + Clc1c[c]ccc1 | 107.2
- C-H: CCCOC(=O)c1c[c]cc(Cl)c1 + [H] (hydrogen atom) | 113.2
- C-H: CCCOC(=O)c1[c]ccc(Cl)c1 + [H] (hydrogen atom) | 114.5
- C-H: CCCOC(=O)c1cc[c]c(Cl)c1 + [H] (hydrogen atom) | 114.6
- C-H: CCCOC(=O)c1[c]c(Cl)ccc1 + [H] (hydrogen atom) | 115.4

### ON=Cc1nnc(O)o1

- N-O: [OH] (hydroxyl radical) + [N]=Cc1nnc(O)o1 | 64.3
- O-H: [O]c1nnc(C=NO)o1 + [H] (hydrogen atom) | 80.9
- O-H: [O]N=Cc1nnc(O)o1 + [H] (hydrogen atom) | 84.9
- C-H: ON=[C]c1nnc(O)o1 + [H] (hydrogen atom) | 108.2
- C-C: [CH]=NO + Oc1nn[c]o1 | 120.0
- C-O: ON=Cc1nn[c]o1 + [OH] (hydroxyl radical) | 123.3

### N#Cc1ccc(NC(=S)NS)cc1

- N-S: N#Cc1ccc(NC([NH])=S)cc1 + [SH] (sulfanyl radical) | 58.2
- S-H: N#Cc1ccc(NC(=S)N[S])cc1 + [H] (hydrogen atom) | 71.1
- C-N: N#Cc1ccc(N[C]=S)cc1 + [NH]S | 73.1
- C-N: N#Cc1ccc([NH])cc1 + S=[C]NS | 78.5
- N-H: N#Cc1ccc(NC(=S)[N]S)cc1 + [H] (hydrogen atom) | 82.3
- N-H: N#Cc1ccc([N]C(=S)NS)cc1 + [H] (hydrogen atom) | 92.9
- C-N: N#Cc1cc[c]cc1 + [NH]C(=S)NS | 96.0
- C-H: N#Cc1c[c]c(NC(=S)NS)cc1 + [H] (hydrogen atom) | 108.0
- C-H: N#Cc1[c]cc(NC(=S)NS)cc1 + [H] (hydrogen atom) | 114.5
- C-C: [C]#N + S=C(NS)Nc1cc[c]cc1 | 134.5